# Computed bond strengths (isolated molecules, 298.15 K, from a machine-learned potential, ±2 kJ/mol)

## ClCC=CCBr

bond	radicals formed	bond dissociation enthalpy (kJ/mol)
C-H	ClC[C]=CCBr + hydrogen atom ([H])	456.8
C-H	ClCC=[C]CBr + hydrogen atom ([H])	454.3
C-C	[CH]=CCCl + [CH2]Br	424.6
C-C	[CH2]Cl + [CH]=CCBr	418.1
C-H	ClCC=C[CH]Br + hydrogen atom ([H])	360.4
C-H	Cl[CH]C=CCBr + hydrogen atom ([H])	348.2
C-Cl	chlorine atom ([Cl]) + [CH2]C=CCBr	285.9
C-Br	[CH2]C=CCCl + bromine atom ([Br])	233.2

## FC(F)(F)OC=CCBr

bond	radicals formed	bond dissociation enthalpy (kJ/mol)
C-F	fluorine atom ([F]) + F[C](F)OC=CCBr	535.0
C-H	FC(F)(F)O[C]=CCBr + hydrogen atom ([H])	477.3
C-H	FC(F)(F)OC=[C]CBr + hydrogen atom ([H])	465.5
C-O	[O]C(F)(F)F + [CH]=CCBr	459.1
C-C	[CH]=COC(F)(F)F + [CH2]Br	433.8
C-H	FC(F)(F)OC=C[CH]Br + hydrogen atom ([H])	358.3
C-O	F[C](F)F + [O]C=CCBr	325.1
C-Br	[CH2]C=COC(F)(F)F + bromine atom ([Br])	229.9

## FC(F)(F)c1ccc(C=CCBr)cc1

bond	radicals formed	bond dissociation enthalpy (kJ/mol)
C-C	FC(F)(F)c1cc[c]cc1 + [CH]=CCBr	492.1
C-F	fluorine atom ([F]) + F[C](F)c1ccc(C=CCBr)cc1	490.3
C-H	FC(F)(F)c1[c]cc(C=CCBr)cc1 + hydrogen atom ([H])	477.8
C-H	FC(F)(F)c1c[c]c(C=CCBr)cc1 + hydrogen atom ([H])	471.7
C-C	F[C](F)F + BrCC=Cc1cc[c]cc1	463.0
C-H	FC(F)(F)c1ccc(C=[C]CBr)cc1 + hydrogen atom ([H])	448.1
C-H	FC(F)(F)c1ccc([C]=CCBr)cc1 + hydrogen atom ([H])	436.7
C-C	[CH]=Cc1ccc(C(F)(F)F)cc1 + [CH2]Br	422.4
C-H	FC(F)(F)c1ccc(C=C[CH]Br)cc1 + hydrogen atom ([H])	340.8
C-Br	[CH2]C=Cc1ccc(C(F)(F)F)cc1 + bromine atom ([Br])	216.1

## FC(F)C=CCBr

bond	radicals formed	bond dissociation enthalpy (kJ/mol)
C-H	FC(F)[C]=CCBr + hydrogen atom ([H])	473.3
C-H	FC(F)C=[C]CBr + hydrogen atom ([H])	450.7
C-C	F[CH]F + [CH]=CCBr	440.1
C-F	fluorine atom ([F]) + F[CH]C=CCBr	434.4
C-C	[CH]=CC(F)F + [CH2]Br	423.1
C-H	F[C](F)C=CCBr + hydrogen atom ([H])	373.2
C-H	FC(F)C=C[CH]Br + hydrogen atom ([H])	358.6
C-Br	[CH2]C=CC(F)F + bromine atom ([Br])	233.3

## N#Cc1ccc(C=CCBr)cc1

bond	radicals formed	bond dissociation enthalpy (kJ/mol)
C-C	[C]#N + BrCC=Cc1cc[c]cc1	560.4
C-C	N#Cc1cc[c]cc1 + [CH]=CCBr	492.8
C-H	N#Cc1[c]cc(C=CCBr)cc1 + hydrogen atom ([H])	479.2
C-H	N#Cc1c[c]c(C=CCBr)cc1 + hydrogen atom ([H])	471.8
C-H	N#Cc1ccc(C=[C]CBr)cc1 + hydrogen atom ([H])	448.0
C-H	N#Cc1ccc([C]=CCBr)cc1 + hydrogen atom ([H])	433.3
C-C	[CH]=Cc1ccc(C#N)cc1 + [CH2]Br	422.3
C-H	N#Cc1ccc(C=C[CH]Br)cc1 + hydrogen atom ([H])	339.2
C-Br	[CH2]C=Cc1ccc(C#N)cc1 + bromine atom ([Br])	214.1

## CC(=O)OC=CCCl

bond	radicals formed	bond dissociation enthalpy (kJ/mol)
C-H	CC(=O)O[C]=CCCl + hydrogen atom ([H])	473.6
C-H	CC(=O)OC=[C]CCl + hydrogen atom ([H])	468.5
C-C	[CH]=COC(C)=O + [CH2]Cl	424.8
C-O	CC([O])=O + [CH]=CCCl	421.0
C-H	[CH2]C(=O)OC=CCCl + hydrogen atom ([H])	411.5
C-C	methyl radical ([CH3]) + O=[C]OC=CCCl	398.4
C-H	CC(=O)OC=C[CH]Cl + hydrogen atom ([H])	350.8
C-O	acetyl radical (C[C]=O) + [O]C=CCCl	311.9
C-Cl	[CH2]C=COC(C)=O + chlorine atom ([Cl])	285.1

## ClCC=Cc1ccco1

bond	radicals formed	bond dissociation enthalpy (kJ/mol)
C-C	[CH]=CCCl + [c]1ccco1	533.2
C-H	ClCC=Cc1[c]cco1 + hydrogen atom ([H])	502.4
C-H	ClCC=Cc1c[c]co1 + hydrogen atom ([H])	502.4
C-H	ClCC=Cc1cc[c]o1 + hydrogen atom ([H])	501.7
C-H	ClC[C]=Cc1ccco1 + hydrogen atom ([H])	460.2
C-H	ClCC=[C]c1ccco1 + hydrogen atom ([H])	440.7
C-C	[CH2]Cl + [CH]=Cc1ccco1	423.4
C-H	Cl[CH]C=Cc1ccco1 + hydrogen atom ([H])	327.0
C-Cl	chlorine atom ([Cl]) + [CH2]C=Cc1ccco1	266.0

## ClCC=Cc1ccncc1

bond	radicals formed	bond dissociation enthalpy (kJ/mol)
C-C	[CH]=CCCl + [c]1ccncc1	487.3
C-H	ClCC=Cc1[c]cncc1 + hydrogen atom ([H])	471.6
C-H	ClC[C]=Cc1ccncc1 + hydrogen atom ([H])	452.9
C-H	ClCC=Cc1c[c]ncc1 + hydrogen atom ([H])	450.6
C-H	ClCC=[C]c1ccncc1 + hydrogen atom ([H])	439.1
C-C	[CH2]Cl + [CH]=Cc1ccncc1	415.4
C-H	Cl[CH]C=Cc1ccncc1 + hydrogen atom ([H])	334.6
C-Cl	chlorine atom ([Cl]) + [CH2]C=Cc1ccncc1	271.7